## Bonds broken and formed (computed, isolated molecules, 298.15 K, bond dissociation enthalpies in kJ/mol, ±2 kJ/mol)

CN(C)COC(=O)CN + hydrogen bromide, Br → NCC(=O)OCBr + dimethylamine, CNC: ΔH 36.5 kJ/mol
  broken: C-N in CN(C)COC(=O)CN 349.3, Br-H in hydrogen bromide, Br 364.7
  formed: C-Br in NCC(=O)OCBr 284.9, N-H in dimethylamine, CNC 392.6

CN(C)COC(=O)CN(C)C + ammonia, N → CN(C)CC(=O)OCN + dimethylamine, CNC: ΔH 25.8 kJ/mol
  broken: C-N in CN(C)COC(=O)CN(C)C 348.7, N-H in ammonia, N 448.6
  formed: C-N in CN(C)CC(=O)OCN 378.9, N-H in dimethylamine, CNC 392.6